Conformers (calculated, isolated molecules, atoms numbered as in the SMILES, hydrogens last, machine-learned potential, ±0.004 eV)

CC(=O)N(C(=O)Nc1ccc2cnccc2n1)[C@@H]1CN1:

conformer: shape | ΔE (eV)
- 1: C1-C2-N4-C5 -165°; C2-N4-C5-O6 165°; N4-C5-N7-C8 176°; C5-N7-C8-C9 7°; C2-N4-C18-C19 127°; hydrogen bond N7-H···O3 1.79 Å | 0.000
- 2: C1-C2-N4-C5 -25°; C2-N4-C5-O6 -15°; N4-C5-N7-C8 173°; C5-N7-C8-C9 -2°; C2-N4-C18-C19 -65°; hydrogen bond N7-H···N20 1.94 Å | 0.043
- 3: C1-C2-N4-C5 161°; C2-N4-C5-O6 -157°; N4-C5-N7-C8 -177°; C5-N7-C8-C9 -6°; C2-N4-C18-C19 -56°; hydrogen bond N7-H···O3 1.82 Å | 0.077
- 4: C1-C2-N4-C5 -163°; C2-N4-C5-O6 161°; N4-C5-N7-C8 179°; C5-N7-C8-C9 4°; C2-N4-C18-C19 134°; hydrogen bond N7-H···O3 1.80 Å | 0.084
- 5: C1-C2-N4-C5 11°; C2-N4-C5-O6 31°; N4-C5-N7-C8 -172°; C5-N7-C8-C9 -2°; C2-N4-C18-C19 -152°; hydrogen bond N7-H···N20 1.90 Å | 0.088

CC(=O)C1=CCC[C@@H]1[C@H]1CO1:

- 1: C1-C2-C4-C5 0°; C7-C8-C9-C10 -130° | 0.000
- 2: C1-C2-C4-C5 9°; C7-C8-C9-C10 -45° | 0.054
- 3: C1-C2-C4-C5 -169°; C7-C8-C9-C10 95° | 0.092
- 4: C1-C2-C4-C5 -169°; C7-C8-C9-C10 -125° | 0.107
- 5: C1-C2-C4-C5 14°; C7-C8-C9-C10 103° | 0.120

COCCCC1CC1:

- 1: C1-O2-C3-C4 179°; O2-C3-C4-C5 -59°; C3-C4-C5-C6 -61°; C4-C5-C6-C7 158° | 0.000
- 2: C1-O2-C3-C4 -180°; O2-C3-C4-C5 63°; C3-C4-C5-C6 -178°; C4-C5-C6-C7 153° | 0.011
- 3: C1-O2-C3-C4 179°; O2-C3-C4-C5 -63°; C3-C4-C5-C6 -179°; C4-C5-C6-C7 155° | 0.017
- 4: C1-O2-C3-C4 -180°; O2-C3-C4-C5 -60°; C3-C4-C5-C6 -63°; C4-C5-C6-C7 -148° | 0.024
- 5: C1-O2-C3-C4 -180°; O2-C3-C4-C5 -179°; C3-C4-C5-C6 179°; C4-C5-C6-C7 154° | 0.030